Calculated enthalpies of homolysis (gas phase, 298.15 K, machine-learned potential, ±0.5 kcal/mol)

NCc1ccc(O)s1:

bond: radicals formed; enthalpy of homolysis (kcal/mol)
C-H: NCc1c[c]c(O)s1 + [H]; 116.1
C-H: NCc1[c]cc(O)s1 + [H]; 114.9
C-O: NCc1cc[c]s1 + [OH]; 110.2
N-H: [NH]Cc1ccc(O)s1 + [H]; 100.9
C-C: [CH2]N + Oc1cc[c]s1; 100.7
C-H: N[CH]c1ccc(O)s1 + [H]; 79.0
C-N: [NH2] + [CH2]c1ccc(O)s1; 69.8
O-H: NCc1ccc([O])s1 + [H]; 69.5

COC1C=COC1:

C-H: COC1[C]=COC1 + [H]; 118.4
C-H: COC1C=[C]OC1 + [H]; 115.4
C-H: [CH2]OC1C=COC1 + [H]; 96.0
C-H: COC1[CH]OC=C1 + [H]; 94.8
C-O: [CH3] + [O]C1C=COC1; 83.7
C-H: CO[C]1C=COC1 + [H]; 83.1
C-O: C[O] + [CH]1C=COC1; 69.9

CC(C)(C)C1CC(C(N)=O)CCC1=O:

N-H: CC(C)(C)C1CC(C([NH])=O)CCC1=O + [H]; 111.5
C-H: [CH2]C(C)(C)C1CC(C(N)=O)CCC1=O + [H]; 101.7
C-N: CC(C)(C)C1CC([C]=O)CCC1=O + [NH2]; 98.3
C-H: CC(C)(C)C1[CH]C(C(N)=O)CCC1=O + [H]; 97.8
C-H: CC(C)(C)C1CC(C(N)=O)[CH]CC1=O + [H]; 97.8
C-H: CC(C)(C)C1C[C](C(N)=O)CCC1=O + [H]; 92.6
C-H: CC(C)(C)C1CC(C(N)=O)C[CH]C1=O + [H]; 91.6
C-H: CC(C)(C)[C]1CC(C(N)=O)CCC1=O + [H]; 88.5
C-C: CC(C)(C)C1C[CH]CCC1=O + N[C]=O; 86.0
C-C: [CH3] + C[C](C)C1CC(C(N)=O)CCC1=O; 84.9
C-C: C[C](C)C + NC(=O)C1C[CH]C(=O)CC1; 77.3